Effects of one substituent (calculated, isolated molecules, 298.15 K, from a machine-learned potential, ±2 kJ/mol):

Bond dissociation enthalpy

{"substituent": "H", "molecule": "CNS(=O)(=O)c1cccc([N+](=O)[O-])c1", "product": "CNS(=O)(=O)c1[c]ccc([N+](=O)[O-])c1 + [H]", "bond_dissociation_enthalpy_kj_per_mol": 482}
{"substituent": "mercapto", "molecule": "O=[N+]([O-])c1cccc(S(=O)(=O)NCS)c1", "product": "O=[N+]([O-])c1cc[c]c(S(=O)(=O)NCS)c1 + [H]", "bond_dissociation_enthalpy_kj_per_mol": 482}
{"substituent": "isopropyl", "molecule": "CC(C)CNS(=O)(=O)c1cccc([N+](=O)[O-])c1", "product": "CC(C)CNS(=O)(=O)c1[c]ccc([N+](=O)[O-])c1 + [H]", "bond_dissociation_enthalpy_kj_per_mol": 481}
{"substituent": "ethynyl", "molecule": "C#CCNS(=O)(=O)c1cccc([N+](=O)[O-])c1", "product": "C#CCNS(=O)(=O)c1[c]ccc([N+](=O)[O-])c1 + [H]", "bond_dissociation_enthalpy_kj_per_mol": 483}
{"substituent": "fluoro", "molecule": "O=[N+]([O-])c1cccc(S(=O)(=O)NCF)c1", "product": "O=[N+]([O-])c1cc[c]c(S(=O)(=O)NCF)c1 + [H]", "bond_dissociation_enthalpy_kj_per_mol": 482}
{"substituent": "cyclopropyl", "molecule": "O=[N+]([O-])c1cccc(S(=O)(=O)NCC2CC2)c1", "product": "O=[N+]([O-])c1cc[c]c(S(=O)(=O)NCC2CC2)c1 + [H]", "bond_dissociation_enthalpy_kj_per_mol": 481}
{"substituent": "ethyl", "molecule": "CCCNS(=O)(=O)c1cccc([N+](=O)[O-])c1", "product": "CCCNS(=O)(=O)c1[c]ccc([N+](=O)[O-])c1 + [H]", "bond_dissociation_enthalpy_kj_per_mol": 481}
{"substituent": "carbamoyl", "molecule": "NC(=O)CNS(=O)(=O)c1cccc([N+](=O)[O-])c1", "product": "NC(=O)CNS(=O)(=O)c1[c]ccc([N+](=O)[O-])c1 + [H]", "bond_dissociation_enthalpy_kj_per_mol": 483}

{"substituent": "2-oxopropyl", "molecule": "CC(=O)CCC(N)OC(F)(F)F", "product": "CC(=O)C[CH]C(N)OC(F)(F)F + [H]", "bond_dissociation_enthalpy_kj_per_mol": 424}
{"substituent": "H", "molecule": "CC(N)OC(F)(F)F", "product": "[CH2]C(N)OC(F)(F)F + [H]", "bond_dissociation_enthalpy_kj_per_mol": 434}
{"substituent": "4-pyridyl", "molecule": "NC(Cc1ccncc1)OC(F)(F)F", "product": "NC([CH]c1ccncc1)OC(F)(F)F + [H]", "bond_dissociation_enthalpy_kj_per_mol": 389}
{"substituent": "hydroxy", "molecule": "NC(CO)OC(F)(F)F", "product": "NC([CH]O)OC(F)(F)F + [H]", "bond_dissociation_enthalpy_kj_per_mol": 410}
{"substituent": "carboxymethyl", "molecule": "NC(CCC(=O)O)OC(F)(F)F", "product": "NC([CH]CC(=O)O)OC(F)(F)F + [H]", "bond_dissociation_enthalpy_kj_per_mol": 422}
{"substituent": "tert-butyl", "molecule": "CC(C)(C)CC(N)OC(F)(F)F", "product": "CC(C)(C)[CH]C(N)OC(F)(F)F + [H]", "bond_dissociation_enthalpy_kj_per_mol": 417}
{"substituent": "2-thienyl", "molecule": "NC(Cc1cccs1)OC(F)(F)F", "product": "NC([CH]c1cccs1)OC(F)(F)F + [H]", "bond_dissociation_enthalpy_kj_per_mol": 368}

Deprotonation enthalpy

{"substituent": "methylsulfonyl", "molecule": "CS(=O)(=O)CCC[N+](=O)[O-]", "product": "CS(=O)(=O)[CH-]CC[N+](=O)[O-]", "deprotonation_enthalpy_kj_per_mol": 1486}
{"substituent": "nitro", "molecule": "O=[N+]([O-])CCC[N+](=O)[O-]", "product": "O=[N+]([O-])[CH-]CC[N+](=O)[O-]", "deprotonation_enthalpy_kj_per_mol": 1429}
{"substituent": "cyano", "molecule": "N#CCCC[N+](=O)[O-]", "product": "N#C[CH-]CC[N+](=O)[O-]", "deprotonation_enthalpy_kj_per_mol": 1504}
{"substituent": "acetyl", "molecule": "CC(=O)CCC[N+](=O)[O-]", "product": "CC(=O)[CH-]CC[N+](=O)[O-]", "deprotonation_enthalpy_kj_per_mol": 1482}
{"substituent": "formyl", "molecule": "O=CCCC[N+](=O)[O-]", "product": "O=C[CH-]CC[N+](=O)[O-]", "deprotonation_enthalpy_kj_per_mol": 1468}
{"substituent": "carboxy", "molecule": "O=C(O)CCC[N+](=O)[O-]", "product": "O=C(O)[CH-]CC[N+](=O)[O-]", "deprotonation_enthalpy_kj_per_mol": 1489}
{"substituent": "azidocarbonyl", "molecule": "[N-]=[N+]=NC(=O)CCC[N+](=O)[O-]", "product": "[N-]=[N+]=NC(=O)[CH-]CC[N+](=O)[O-]", "deprotonation_enthalpy_kj_per_mol": 1441}
{"substituent": "methoxycarbonyl", "molecule": "COC(=O)CCC[N+](=O)[O-]", "product": "COC(=O)[CH-]CC[N+](=O)[O-]", "deprotonation_enthalpy_kj_per_mol": 1501}